Calculated tautomeric equilibria (gas phase, 298.15 K, from a machine-learned potential, ±0.4 kcal/mol)

tautomer A,tautomer B,ΔH (A to B) (kcal/mol),ΔG (A to B) (kcal/mol),B at equilibrium (%)
CN=C(C)CC(C)=O,C=C(O)CC(=C)NC,13.0,14.8,<1
CN=C(C)CC(C)=O,CNC(C)=CC(C)=O,-8.3,-7.8,>99
CN=C(C)CC(C)=O,C=C(O)C=C(C)NC,11.7,13.3,<1
CN=C(C)CC(C)=O,C=C(C=C(C)O)NC,8.2,10.4,<1
CN=C(C)N,CNC(C)=N,-0.5,-1.0,85
CN=C(C)NC(C)=O,C=C(O)NC(C)=NC,17.5,18.1,<1
CN=C(C)NC(C)=O,CN=C(C)N=C(C)O,3.7,4.4,<1
CN=C(C)NC(C)=O,C=C(O)N=C(C)NC,18.1,18.8,<1
CN=C(C)NC(C)=O,CNC(C)=NC(C)=O,-2.6,-2.2,98
CN=C(C)S,CNC(C)=S,-8.0,-8.1,>99
CN=C(C)S,C=C(S)NC,9.4,9.9,<1